Heats of reaction, computed (isolated molecules, 298.15 K, ±3 kJ/mol)

{"reaction": "C=CC1CCCC(C(=O)OC)C1 + water, O = C=CC1CCCC(C(=O)O)C1 + methanol, CO", "reaction_enthalpy_kj_per_mol": 20.5, "gibbs_energy_of_reaction_kj_per_mol": 15.5, "log10_k": -2.7}
{"reaction": "C=CC1CCCC(C(=O)OC)C1 + hydrogen bromide, Br = COC(=O)C1CCCC(C(C)Br)C1", "reaction_enthalpy_kj_per_mol": -79.9, "gibbs_energy_of_reaction_kj_per_mol": -32.3, "log10_k": 5.7}
{"reaction": "C=CC1CCCC(C(C)=O)C1 + water, O = C=CC1CCCC(C(C)(O)O)C1", "reaction_enthalpy_kj_per_mol": -21.0, "gibbs_energy_of_reaction_kj_per_mol": 30.4, "log10_k": -5.3}
{"reaction": "C=CC1CCCC(C(C)=O)C1 + water, O = CC(=O)C1CCCC(C(C)O)C1", "reaction_enthalpy_kj_per_mol": -49.4, "gibbs_energy_of_reaction_kj_per_mol": -2.3, "log10_k": 0.4}
{"reaction": "C=CC1CCCC(C(F)(F)F)C1 + chlorine, ClCl = C=CC1CCCC(Cl)(C(F)(F)F)C1 + hydrogen chloride, Cl", "reaction_enthalpy_kj_per_mol": -116.8, "gibbs_energy_of_reaction_kj_per_mol": -112.0, "log10_k": 19.6}
{"reaction": "C=CC1CCCC(C(F)(F)F)C1 + methane, C = C=CC1CCCC(C)C1 + fluoroform, FC(F)F", "reaction_enthalpy_kj_per_mol": 40.7, "gibbs_energy_of_reaction_kj_per_mol": 33.3, "log10_k": -5.8}
{"reaction": "C=CC1CCCC(C(N)=O)C1 + hydrogen, [H][H] = CCC1CCCC(C(N)=O)C1", "reaction_enthalpy_kj_per_mol": -124.7, "gibbs_energy_of_reaction_kj_per_mol": -88.9, "log10_k": 15.6}
{"reaction": "C=CC1CCCC(C(N)=O)C1 + hydrogen chloride, Cl = CC(Cl)C1CCCC(C(N)=O)C1", "reaction_enthalpy_kj_per_mol": -71.5, "gibbs_energy_of_reaction_kj_per_mol": -25.1, "log10_k": 4.4}